Electron affinities of radicals (calculated, gas phase, 298.15 K, ±2 kJ/mol)

radical                         anion                            electron affinity (kJ/mol)
CC(C)(C)C1CCCC[C]1C(N)=O        CC(C)(C)C1CCCC[C-]1C(N)=O        140
CC(C)(C)C1CCCCC1C([NH])=O       CC(C)(C)C1CCCCC1C([NH-])=O       291
CC(C)(C)C1CCCC[C]1C=O           CC(C)(C)C1CCCC[C-]1C=O           165
CC(C)(C)C1CCCCC1C[NH]           CC(C)(C)C1CCCCC1C[NH-]           94
CC(C)(C)C1CCCCC1C[O]            CC(C)(C)C1CCCCC1C[O-]            203
CC(C)(C)C1CCCCC1[O]             CC(C)(C)C1CCCCC1[O-]             204
CC(C)(C)C1CCCCC1[S]             CC(C)(C)C1CCCCC1[S-]             217
CC(C)(C)C1CCCC[C]1S(C)(=O)=O    CC(C)(C)C1CCCC[C-]1S(C)(=O)=O    181
[CH2]S(=O)(=O)C1CCCCC1C(C)(C)C  [CH2-]S(=O)(=O)C1CCCCC1C(C)(C)C  228